Electron affinities of radicals, computed (gas phase, 298.15 K, ±0.5 kcal/mol):

radical: anion | electron affinity (kcal/mol)
CC(C)C(C)C[CH]C(N)=O: CC(C)C(C)C[CH-]C(N)=O | 35.0
CC(C)C(C)C[CH]C=O: CC(C)C(C)C[CH-]C=O | 42.0
CC(C)C(C)CCC[O]: CC(C)C(C)CCC[O-] | 44.9
CC(C)C(C)CCC([NH])=O: CC(C)C(C)CCC([NH-])=O | 67.7